## Vibrations, calculated (isolated molecules, harmonic)

### CN(C)c1cccc2cccc(CCCc3ncccn3)c12, C19H21N3

Vibrational wavenumbers, cm⁻¹: 26, 53, 63, 71, 83, 94, 126, 156, 172, 180, 209, 249, 267, 273, 314, 332, 334, 369, 374, 404, 412, 434, 468, 481, 495, 503, 526, 543, 562, 593, 627, 637, 640, 674, 762, 770, 778, 783, 797, 809, 818, 834, 865, 886, 894, 918, 928, 972, 976, 986, 994, 1001, 1008, 1025, 1039, 1053, 1077, 1081, 1097, 1106, 1120, 1126, 1135, 1166, 1174, 1183, 1187, 1209, 1221, 1230, 1233, 1250, 1269, 1270, 1290, 1310, 1341, 1363, 1373, 1381, 1385, 1389, 1416, 1442, 1462, 1463, 1469, 1470, 1480, 1488, 1491, 1496, 1500, 1504, 1513, 1530, 1550, 1609, 1622, 1624, 1638, 1658, 2955, 2966, 3035, 3038, 3049, 3071, 3072, 3098, 3122, 3126, 3129, 3132, 3168, 3170, 3171, 3172, 3176, 3190, 3200, 3210, 3218
Zero-point energy: 954 kJ/mol
Entropy at 298.15 K (vibrations below 60 cm^-1 counted as 60): 577.9 J/(mol K)
Rotational constants (GHz): 0.403, 0.313, 0.289

### C=COC(=O)CC(N)=O, C5H7NO3

Vibrational wavenumbers, cm⁻¹: 24, 50, 72, 139, 171, 272, 364, 385, 412, 460, 505, 579, 609, 706, 719, 779, 874, 898, 913, 969, 983, 1016, 1129, 1163, 1201, 1237, 1319, 1374, 1384, 1429, 1452, 1623, 1701, 1770, 1792, 3058, 3161, 3178, 3244, 3281, 3569, 3718
Zero-point energy: 321 kJ/mol
Entropy at 298.15 K (vibrations below 60 cm^-1 counted as 60): 405.0 J/(mol K)
Rotational constants (GHz): 4.760, 0.774, 0.685